Calculated enthalpies of isomers of C7H7BrO (isolated molecules, 298.15 K, from a machine-learned potential, ±0.8 kJ/mol)

isomer                  relative enthalpy (kJ/mol)
C#C[C@@H](C=C)O/C=C\Br  0
C#C[C@@H](C=C)O/C=C/Br  2